**Bond dissociation enthalpy by substituent (calculated, isolated molecules, 298.15 K, from a machine-learned potential, ±0.02 eV)**

substituent: molecule, product, bond dissociation enthalpy (eV)
isopropenyl: C=C(C)C(=N)CC(N)=O, C=C(C)[C]=N + [CH2]C(N)=O, 3.721
hydroxymethyl: N=C(CO)CC(N)=O, N=[C]CO + [CH2]C(N)=O, 3.801
carbamoyl: N=C(CC(N)=O)C(N)=O, N=[C]C(N)=O + [CH2]C(N)=O, 4.036
H: N=CCC(N)=O, [CH]=N + [CH2]C(N)=O, 3.778
4-aminophenyl: N=C(CC(N)=O)c1ccc(N)cc1, N=[C]c1ccc(N)cc1 + [CH2]C(N)=O, 3.733
chloromethyl: N=C(CCl)CC(N)=O, N=[C]CCl + [CH2]C(N)=O, 3.886
mercapto: N=C(S)CC(N)=O, N=[C]S + [CH2]C(N)=O, 3.645
cyanomethyl: N#CCC(=N)CC(N)=O, N#CC[C]=N + [CH2]C(N)=O, 3.849
bromo: N=C(Br)CC(N)=O, N=[C]Br + [CH2]C(N)=O, 3.757